Computed positions (Å) and forces (eV/Å, ±0.009), a distorted molecule. Atoms in the order of the SMILES, hydrogens last

NCc1ccc(CF)cc1:

Energy above the relaxed shape: 0.987 eV

atom x y z Fx Fy Fz
N1 2.149 -2.508 0.297 1.043 0.158 -0.180
C2 2.289 -1.027 0.185 0.379 -0.680 0.048
C3 0.926 -0.375 0.091 2.322 1.654 -2.590
C4 0.792 0.700 -0.914 -3.131 -2.122 4.556
C5 -0.417 1.389 -0.878 0.317 1.063 -2.731
C6 -1.518 0.978 -0.098 1.696 0.406 -0.499
C7 -2.785 1.667 -0.129 -3.025 0.507 -2.111
F8 -2.844 2.625 -1.174 0.184 -0.497 0.420
C9 -1.362 -0.042 0.763 4.068 -1.519 0.126
C10 -0.076 -0.725 0.907 -3.187 0.974 -0.408
H11 1.742 -2.881 -0.582 0.658 0.312 0.811
H12 3.125 -2.870 0.422 -1.426 0.066 -0.400
H13 2.970 -0.758 -0.648 -0.665 0.143 0.075
H14 2.832 -0.667 1.077 -0.410 -0.251 -0.105
H15 1.667 0.944 -1.370 1.848 0.988 -1.804
H16 -0.578 2.204 -1.660 0.166 -1.030 1.423
H17 -3.066 2.219 0.732 0.207 0.383 1.084
H18 -3.656 0.973 -0.337 1.070 0.508 0.213
H19 -2.069 -0.333 1.433 -2.283 -0.704 1.523
H20 0.001 -1.561 1.559 0.168 -0.359 0.551